Distorted molecules, computed positions (bohr), displacements from the relaxed shape (bohr), forces (hartree/bohr, ±0.00018) and work on the way back, half of force times distance (hartree). Atoms in the order of the SMILES, hydrogens last

COCC(=S)COC(F)(F)F

18
positions, displacements, forces, work
C -4.322 -1.976 -1.241 -0.032 -0.084 -0.052 0.0203 0.0196 0.0370 0.0021
O -2.069 -1.698 0.444 0.070 -0.028 0.071 -0.0261 -0.0182 -0.0401 0.0021
C 0.012 -2.938 -0.801 0.016 -0.142 -0.060 0.0188 0.1411 0.0160 0.0103
C 2.279 -2.200 0.829 0.009 -0.072 0.005 0.0052 0.0209 -0.0088 0.0008
S 4.449 -4.226 1.558 0.015 -0.076 -0.007 -0.0019 0.0043 0.0027 0.0002
C 2.437 0.685 1.647 0.049 0.112 -0.042 -0.0754 -0.0661 0.0168 0.0059
O 1.927 2.192 -0.511 -0.001 0.058 -0.023 0.0073 -0.0458 0.0070 0.0014
C 1.371 4.491 0.178 0.026 -0.047 0.142 -0.0201 0.0181 -0.1208 0.0093
F 3.200 5.552 1.250 0.053 -0.143 -0.132 0.0406 0.0403 0.0448 0.0048
F -0.731 4.698 1.305 0.063 -0.057 -0.056 -0.0383 0.0093 0.0421 0.0027
F 0.980 5.754 -2.179 -0.081 -0.007 -0.059 0.0083 -0.0095 0.0313 0.0012
H -5.849 -0.992 -0.269 -0.009 -0.028 -0.049 0.0022 -0.0017 -0.0021 -0.0001
H -4.798 -3.923 -1.466 -0.025 -0.048 0.048 -0.0015 -0.0145 -0.0017 -0.0003
H -3.963 -1.096 -3.041 0.007 -0.125 -0.029 0.0036 0.0034 -0.0068 0.0001
H 0.309 -2.059 -2.725 0.016 -0.011 -0.072 -0.0031 -0.0114 0.0156 0.0005
H -0.166 -4.763 -0.853 0.027 0.085 0.005 -0.0124 -0.1066 -0.0058 0.0047
H 4.198 0.984 2.461 -0.035 -0.017 -0.023 0.0314 0.0113 0.0119 0.0008
H 0.756 0.787 3.225 -0.147 -0.096 0.141 0.0412 0.0057 -0.0391 0.0061

Sum of the work: 0.0525 hartree. Energy above the relaxed shape: 0.0523 hartree

COC(=O)[C@@H]1CC[C@H](c2ccc(Cl)cc2)C1=O

30
positions, displacements, forces, work
C 6.465 2.550 -5.400 0.088 -0.247 -0.029 -0.0809 0.1513 0.0039 0.0223
O 3.705 3.043 -5.253 0.026 -0.021 0.042 -0.0198 -0.0558 0.0002 -0.0003
C 2.540 1.882 -3.138 -0.068 -0.355 0.027 -0.0052 0.1352 -0.0457 0.0244
O 3.779 1.513 -1.361 0.001 0.164 0.058 0.0335 -0.0541 0.0614 0.0026
C -0.202 2.975 -2.966 0.016 0.390 0.218 0.0642 -0.2441 -0.2524 0.0746
C -1.172 4.303 -1.268 -0.130 -0.184 -0.120 0.0485 0.2157 0.2378 0.0373
C -1.113 3.063 1.438 0.241 0.163 0.185 -0.1720 0.0047 -0.0948 0.0291
C -2.683 0.382 -0.016 -0.142 -0.044 -0.341 -0.0342 0.0128 0.1740 0.0275
C -2.171 -1.827 1.963 0.018 0.005 -0.039 0.0675 -0.0095 -0.0325 -0.0012
C 0.466 -2.903 2.547 0.239 -0.094 0.126 -0.1214 0.0462 -0.0300 0.0186
C 0.535 -4.976 4.042 -0.047 -0.100 0.047 0.0998 0.0224 -0.0171 0.0039
C -1.381 -5.764 5.323 0.118 0.207 0.159 -0.1424 -0.0628 0.0304 0.0125
Cl -1.174 -8.771 6.879 -0.110 -0.222 -0.256 0.0014 0.0202 -0.0009 0.0022
C -3.991 -4.904 4.757 -0.075 0.137 -0.018 0.0420 -0.0768 0.0658 0.0074
C -4.163 -3.071 3.038 0.079 -0.100 -0.149 -0.0425 0.0409 0.0054 0.0041
C -1.532 0.280 -2.312 -0.098 0.193 0.016 0.0132 -0.1282 -0.1432 0.0142
O -1.622 -1.969 -3.597 -0.122 -0.164 -0.019 0.0173 0.1263 0.0524 0.0119
H 7.037 3.816 -3.955 -0.197 0.001 -0.145 0.0277 -0.0037 0.0169 0.0040
H 6.905 0.820 -5.371 0.017 0.008 -0.120 0.0340 -0.1342 0.0109 0.0009
H 6.793 3.439 -7.136 -0.159 -0.152 0.032 0.0158 0.0063 -0.0270 0.0022
H -0.731 3.371 -5.050 0.103 0.306 0.032 0.0090 -0.0024 0.0345 -0.0006
H -2.658 5.395 -1.935 0.195 0.093 -0.234 -0.0387 0.0134 0.0062 0.0039
H 0.479 5.890 -0.757 0.182 -0.141 0.155 -0.0391 -0.0150 -0.0176 0.0039
H 0.508 2.489 2.124 0.017 -0.011 0.049 0.0827 -0.0234 0.0310 -0.0016
H -2.473 4.109 2.690 0.037 0.277 0.014 0.0204 -0.0167 -0.0067 0.0020
H -4.862 0.852 -0.044 -0.295 0.122 -0.061 0.0445 -0.0077 -0.0017 0.0070
H 1.955 -2.052 1.645 0.114 -0.098 0.146 0.0387 0.0130 -0.0180 -0.0003
H 2.367 -5.813 4.363 -0.079 -0.172 0.049 0.0020 -0.0043 0.0002 -0.0003
H -5.684 -5.944 5.747 -0.174 -0.023 0.052 0.0376 0.0275 -0.0229 0.0042
H -6.045 -2.268 3.045 0.081 -0.027 0.175 -0.0036 0.0030 -0.0204 0.0020

Sum of the work: 0.3182 hartree. Energy above the relaxed shape: 0.3216 hartree

C=C[C@@H](C=O)C[C@@H](C=C)CN

26
positions, displacements, forces, work
C 1.147 -5.563 1.446 0.159 0.008 -0.052 -0.0306 -0.1094 0.0610 0.0045
C -0.101 -4.407 -0.217 0.073 -0.124 0.108 -0.0913 0.1115 -0.0873 0.0150
C 1.098 -1.779 -1.571 0.121 0.332 0.174 -0.0572 -0.1308 -0.0206 0.0270
C 1.488 -3.048 -4.063 -0.089 -0.060 0.341 0.0541 0.0292 -0.0846 0.0177
O 1.107 -2.057 -6.188 0.330 -0.043 0.115 -0.0160 -0.0159 0.0481 -0.0005
C -0.760 0.261 -1.756 -0.066 0.029 -0.011 -0.0034 -0.0036 0.0860 0.0004
C -1.234 1.284 0.991 -0.194 -0.087 0.101 0.0214 0.0528 -0.0501 0.0069
C 1.235 2.283 1.885 -0.195 0.001 -0.050 -0.0004 0.0540 -0.0693 -0.0018
C 2.370 1.420 3.808 -0.102 -0.034 -0.265 0.0832 0.0013 0.1103 0.0189
C -3.176 3.515 0.846 -0.143 0.024 -0.009 -0.0276 -0.0983 0.0141 -0.0007
N -2.693 5.536 -0.583 -0.182 -0.157 0.128 0.0729 0.0897 -0.0721 0.0183
H 0.135 -7.416 2.248 0.058 -0.277 -0.189 0.0335 0.0427 -0.0098 0.0040
H 2.948 -5.006 1.958 0.071 0.068 -0.149 0.0335 0.0041 0.0136 -0.0003
H -2.334 -4.554 -0.898 -0.257 0.257 -0.014 0.0642 -0.0094 0.0224 0.0096
H 2.937 -1.810 -0.802 0.132 -0.126 0.064 0.0187 0.0257 0.0162 -0.0001
H 2.870 -4.673 -4.296 0.038 -0.018 0.212 -0.0205 0.0037 0.0213 -0.0018
H -2.544 0.069 -2.590 -0.006 0.327 -0.053 -0.0251 -0.0312 -0.0154 0.0046
H 0.098 1.459 -2.941 -0.032 -0.169 0.080 0.0317 0.0655 -0.0377 0.0075
H -1.785 -0.170 2.242 -0.025 -0.072 0.087 -0.0128 -0.0169 0.0107 -0.0012
H 2.384 3.852 0.834 -0.033 0.144 -0.003 -0.0319 -0.0301 0.0099 0.0017
H 1.509 0.163 5.175 -0.050 0.146 -0.030 -0.0008 -0.0081 -0.0055 0.0005
H 4.264 2.334 4.643 0.011 0.140 -0.105 -0.0425 -0.0227 -0.0259 0.0005
H -3.517 4.111 2.679 -0.196 -0.039 -0.107 -0.0150 0.0073 0.0394 0.0008
H -4.901 2.677 -0.036 -0.079 -0.008 -0.257 0.0035 -0.0003 0.0170 0.0023
H -2.079 4.946 -2.356 0.210 -0.259 0.187 -0.0110 0.0109 0.0135 0.0013
H -1.135 6.662 0.031 -0.227 0.092 0.188 -0.0303 -0.0217 -0.0053 -0.0019

Sum of the work: 0.1329 hartree. Energy above the relaxed shape: 0.1351 hartree

C[S@@](=O)c1cc([Si](C)(C)C)n[nH]1

26
positions, displacements, forces, work
C 1.849 -7.658 -1.988 0.129 0.014 0.051 -0.0553 -0.0043 -0.0507 0.0049
S -1.728 -6.948 -1.884 -0.136 0.000 -0.026 0.0368 -0.0129 0.0204 0.0028
O -2.609 -8.551 0.331 0.026 -0.137 0.039 0.0043 0.0246 -0.0197 0.0020
C -1.194 -3.841 -0.688 0.035 0.005 -0.038 -0.0304 0.0034 0.0373 0.0012
C -0.517 -1.448 -1.471 -0.119 0.117 0.116 0.0383 -0.0394 -0.0984 0.0103
C -0.671 0.189 0.507 0.031 0.026 0.064 -0.0095 0.0019 0.0280 -0.0008
Si 0.040 3.700 0.563 0.004 0.081 -0.023 0.0117 -0.0257 0.0155 0.0012
C -0.657 4.624 3.841 0.138 -0.171 0.050 -0.0388 0.0587 -0.0140 0.0080
C -1.865 5.281 -1.884 -0.022 0.004 0.012 0.0167 0.0128 -0.0183 0.0003
C 3.505 4.116 -0.002 0.026 0.066 0.058 0.0027 -0.0057 -0.0420 0.0014
N -1.579 -1.237 2.484 0.099 -0.211 0.020 0.0047 0.1226 0.0575 0.0121
N -1.971 -3.418 1.827 0.003 0.018 0.076 0.0183 -0.0884 -0.1016 0.0046
H 2.792 -6.351 -3.208 0.180 0.009 0.140 0.0030 0.0075 -0.0091 0.0003
H 1.852 -9.553 -2.725 -0.020 0.046 0.011 0.0070 -0.0070 -0.0004 0.0002
H 2.450 -7.503 -0.172 -0.076 0.002 -0.017 0.0153 0.0021 0.0541 0.0010
H 0.352 -1.296 -3.492 0.037 -0.109 -0.037 -0.0201 0.0099 0.0417 0.0017
H 0.424 3.653 5.221 0.151 -0.142 -0.019 0.0088 -0.0076 0.0123 -0.0011
H -2.764 4.315 4.140 0.033 -0.193 -0.042 0.0266 0.0036 0.0026 0.0000
H -0.316 6.832 3.948 0.068 0.023 -0.009 -0.0059 -0.0433 0.0042 0.0007
H -1.480 7.302 -2.044 -0.096 0.015 -0.103 0.0032 0.0009 0.0045 0.0004
H -1.538 4.569 -3.792 -0.078 0.064 -0.021 0.0071 -0.0051 0.0009 0.0004
H -3.837 5.129 -1.692 0.027 0.037 -0.153 -0.0276 -0.0048 0.0115 0.0013
H 4.740 3.060 1.258 0.121 -0.054 -0.120 -0.0028 0.0045 0.0054 0.0006
H 3.931 3.294 -1.963 -0.074 0.028 -0.070 -0.0047 0.0123 0.0233 0.0005
H 4.011 6.138 -0.115 0.031 0.087 -0.049 0.0011 -0.0094 0.0042 0.0005
H -2.651 -4.903 2.715 0.052 -0.144 -0.194 -0.0106 -0.0111 0.0307 0.0025

Sum of the work: 0.0571 hartree. Energy above the relaxed shape: 0.0574 hartree